Acidities, computed (isolated molecules, 298.15 K, from a machine-learned potential, ±2 kJ/mol):

**N#CCNS(=O)(=O)CC(F)(F)F**

ion formed: atom; deprotonation enthalpy (kJ/mol)
N#CC[N-]S(=O)(=O)CC(F)(F)F: N; 1359
N#CCNS(=O)(=O)[CH-]C(F)(F)F: C; 1416
N#C[CH-]NS(=O)(=O)CC(F)(F)F: C; 1449

**N#CCNS(=O)(=O)CCO**

N#CC[N-]S(=O)(=O)CCO: N; 1363
N#C[CH-]NS(=O)(=O)CCO: C; 1441
N#CCNS(=O)(=O)[CH-]CO: C; 1461

**N#CCNS(=O)(=O)CCc1ccccc1**

N#CC[N-]S(=O)(=O)CCc1ccccc1: N; 1392
N#C[CH-]NS(=O)(=O)CCc1ccccc1: C; 1480
N#CCNS(=O)(=O)[CH-]Cc1ccccc1: C; 1504

**N#CCNS(=O)(=O)CN**

N#CC[N-]S(=O)(=O)CN: N; 1382
N#C[CH-]NS(=O)(=O)CN: C; 1457
N#CCNS(=O)(=O)[CH-]N: C; 1505

**N#CCNS(=O)(=O)CO**

N#CC[N-]S(=O)(=O)CO: N; 1375
N#CCNS(=O)(=O)C[O-]: O; 1412
N#C[CH-]NS(=O)(=O)CO: C; 1445
N#CCNS(=O)(=O)[CH-]O: C; 1506

**N#CCNS(=O)(=O)CS**

N#CCNS(=O)(=O)C[S-]: S; 1358
N#CC[N-]S(=O)(=O)CS: N; 1380
N#CCNS(=O)(=O)[CH-]S: C; 1448
N#C[CH-]NS(=O)(=O)CS: C; 1455